Computed electron affinities of radicals (gas phase, 298.15 K, ±0.02 eV):

radical: anion | electron affinity (eV)
C=CC=C=Cc1ccc([NH])cc1: C=CC=C=Cc1ccc([NH-])cc1 | 1.866
COC(=O)CC#C[CH]C(N)=O: COC(=O)CC#C[CH-]C(N)=O | 1.900
CC(C)CC([O])=COc1ccccc1: CC(C)CC([O-])=COc1ccccc1 | 1.928
CS(=O)(=O)CNC(=O)[C](N)CO: CS(=O)(=O)CNC(=O)[C-](N)CO | 1.993
O=C[C]1CCN(Br)C1: O=C[C-]1CCN(Br)C1 | 2.089
CS(=O)(=O)[CH]NC(=O)C(N)CO: CS(=O)(=O)[CH-]NC(=O)C(N)CO | 2.153
C=CCC#C[CH]S(C)(=O)=O: C=CCC#C[CH-]S(C)(=O)=O | 2.287
COC(=O)[CH]C#CCC(N)=O: COC(=O)[CH-]C#CCC(N)=O | 2.356
[CH2]S(=O)(=O)CC#CCC=C: C=CCC#CCS([CH2-])(=O)=O | 2.431
CS(=O)(=O)CNC(=O)C([NH])CO: CS(=O)(=O)CNC(=O)C([NH-])CO | 2.466
[CH2]S(=O)(=O)CNC(=O)C(N)CO: [CH2-]S(=O)(=O)CNC(=O)C(N)CO | 2.732
COC(=O)CC#CCC([NH])=O: COC(=O)CC#CCC([NH-])=O | 3.051
O=C(Cl)[CH]c1ccc(C(F)(F)F)cc1: O=C(Cl)[CH-]c1ccc(C(F)(F)F)cc1 | 3.080
CS(=O)(=O)C[N]C(=O)C(N)CO: CS(=O)(=O)C[N-]C(=O)C(N)CO | 3.835